**Reaction thermochemistry, computed (isolated molecules, 298.15 K, ±0.7 kcal/mol)**

| reaction | type | ΔH (kcal/mol) |
| --- | --- | --- |
| CC(C)(C)CC(O)COP(=O)(O)O + ClCl -> CC(C)(C)CC(O)C(Cl)OP(=O)(O)O + Cl | chlorination of a saturated carbon | -27.8 |
| CC(C)(C)CC(O)COP(=O)(O)O -> CC(C)(C)CC(=O)COP(=O)(O)O + [H][H] | loss of hydrogen from the alcohol | 13.8 |
| CC(C)(C)CC(O)COP(=O)(O)O + C -> CC(O)CC(C)(C)C + COP(=O)(O)O | exchange of groups with methane | 9.7 |
| CC(C)(C)CC(O)COP(=O)(O)O -> CC(C)(C)C=CCOP(=O)(O)O + O | loss of water | 13.5 |